Computed vibrations (gas phase, harmonic):

CP(C)N1CC[C@@H](NC(=O)[C@@H]2CCCCN2)O[C@@H]2CCS[C@@H]21, C15H28N3O2PS

Vibrational wavenumbers, cm⁻¹: 20, 23, 41, 50, 62, 69, 82, 106, 140, 154, 166, 173, 196, 205, 222, 238, 246, 252, 264, 285, 301, 325, 332, 350, 362, 388, 427, 437, 448, 455, 504, 518, 527, 559, 610, 630, 650, 676, 696, 704, 723, 741, 758, 782, 822, 823, 833, 842, 860, 864, 870, 885, 894, 902, 930, 946, 954, 955, 960, 996, 1006, 1014, 1054, 1062, 1076, 1088, 1092, 1114, 1130, 1146, 1149, 1152, 1164, 1175, 1178, 1190, 1218, 1226, 1240, 1244, 1277, 1289, 1294, 1300, 1307, 1313, 1321, 1324, 1328, 1336, 1359, 1362, 1369, 1371, 1383, 1390, 1396, 1403, 1410, 1412, 1430, 1463, 1463, 1474, 1475, 1479, 1482, 1488, 1490, 1493, 1499, 1500, 1502, 1514, 1540, 1752, 2952, 2982, 3020, 3022, 3024, 3025, 3035, 3036, 3037, 3040, 3065, 3072, 3073, 3082, 3084, 3086, 3091, 3093, 3104, 3104, 3107, 3121, 3123, 3125, 3136, 3145, 3506, 3577
Zero-point energy: 272.8 kcal/mol
Entropy at 298.15 K (vibrations below 60 cm^-1 counted as 60): 657.8 J/(mol K)
Rotational constants (GHz): 0.515, 0.121, 0.110

CP(C)N1CC[C@@H](NC(=O)[C@@H]2CCCCN2)O[C@H]2CCS[C@H]21, C15H28N3O2PS

Vibrational wavenumbers, cm⁻¹: 19, 23, 35, 44, 63, 71, 74, 120, 127, 140, 176, 182, 193, 211, 229, 233, 234, 252, 270, 280, 292, 302, 319, 338, 372, 412, 438, 446, 452, 465, 497, 521, 527, 565, 596, 624, 627, 677, 688, 707, 713, 735, 776, 781, 822, 825, 828, 840, 863, 864, 868, 901, 908, 912, 935, 942, 952, 957, 964, 977, 996, 1015, 1046, 1054, 1073, 1078, 1094, 1108, 1130, 1140, 1142, 1146, 1176, 1178, 1189, 1198, 1219, 1230, 1248, 1260, 1266, 1286, 1294, 1303, 1308, 1313, 1324, 1327, 1328, 1336, 1340, 1363, 1369, 1383, 1384, 1388, 1391, 1394, 1400, 1415, 1452, 1462, 1464, 1472, 1477, 1477, 1481, 1485, 1490, 1493, 1493, 1499, 1503, 1506, 1540, 1749, 3004, 3017, 3019, 3021, 3023, 3025, 3029, 3030, 3032, 3047, 3052, 3053, 3066, 3074, 3076, 3083, 3088, 3093, 3104, 3108, 3110, 3111, 3118, 3123, 3128, 3132, 3462, 3594
Zero-point energy: 272.6 kcal/mol
Entropy at 298.15 K (vibrations below 60 cm^-1 counted as 60): 659.6 J/(mol K)
Rotational constants (GHz): 0.476, 0.110, 0.099